Conformers, computed (isolated molecules, atoms numbered as in the SMILES, hydrogens last, ±0.004 eV):

**C[C@@H](C(=O)c1ncnn1C)c1ncnc(/C=N\O)n1**

conformer	shape	ΔE (eV)
1	C1-C2-C3-O4 6°; C2-C3-C5-N6 12°; C1-C2-C11-N12 79°; N14-C15-C16-N17 178°; C16-N17-O18-H30 2°; hydrogen bond O18-H···N19 1.74 Å	0.000
2	C1-C2-C3-O4 -2°; C2-C3-C5-N6 2°; C1-C2-C11-N12 87°; N14-C15-C16-N17 0°; C16-N17-O18-H30 0°; hydrogen bond O18-H···N14 1.76 Å	0.020
3	C1-C2-C3-O4 -3°; C2-C3-C5-N6 2°; C1-C2-C11-N12 -86°; N14-C15-C16-N17 -180°; C16-N17-O18-H30 1°; hydrogen bond O18-H···N19 1.76 Å	0.023
4	C1-C2-C3-O4 -105°; C2-C3-C5-N6 -6°; C1-C2-C11-N12 22°; N14-C15-C16-N17 -176°; C16-N17-O18-H30 -2°; hydrogen bond O18-H···N19 1.75 Å	0.055
5	C1-C2-C3-O4 -101°; C2-C3-C5-N6 1°; C1-C2-C11-N12 -166°; N14-C15-C16-N17 0°; C16-N17-O18-H30 0°; hydrogen bond O18-H···N14 1.76 Å	0.066

**C=CO[C@@H](/C=C/S)CCl**

conformer	shape	ΔE (eV)
1	C1-C2-O3-C4 -8°; C2-O3-C4-C5 82°; O3-C4-C5-C6 10°; C5-C6-S7-H16 -2°; O3-C4-C8-Cl9 69°	0.000
2	C1-C2-O3-C4 -9°; C2-O3-C4-C5 83°; O3-C4-C5-C6 10°; C5-C6-S7-H16 170°; O3-C4-C8-Cl9 68°	0.003
3	C1-C2-O3-C4 1°; C2-O3-C4-C5 158°; O3-C4-C5-C6 -127°; C5-C6-S7-H16 -1°; O3-C4-C8-Cl9 170°	0.011
4	C1-C2-O3-C4 -1°; C2-O3-C4-C5 76°; O3-C4-C5-C6 -139°; C5-C6-S7-H16 -159°; O3-C4-C8-Cl9 171°	0.012
5	C1-C2-O3-C4 -7°; C2-O3-C4-C5 81°; O3-C4-C5-C6 7°; C5-C6-S7-H16 -3°; O3-C4-C8-Cl9 -65°	0.050

**Clc1ccc(CC(Br)Br)cc1**

conformer	shape	ΔE (eV)
1	C4-C5-C6-C7 101°; C5-C6-C7-Br8 171°	0.000
2	C4-C5-C6-C7 90°; C5-C6-C7-Br8 62°	0.028
3	C4-C5-C6-C7 0°; C5-C6-C7-Br8 64°	0.144

**C/C(=C/CN)CO**

conformer	shape	ΔE (eV)
1	C2-C3-C4-N5 69°; C3-C4-N5-H14 178°; C1-C2-C6-O7 96°; C2-C6-O7-H18 62°; hydrogen bond O7-H···N5 2.00 Å	0.000
2	C2-C3-C4-N5 59°; C3-C4-N5-H14 172°; C1-C2-C6-O7 -173°; C2-C6-O7-H18 -53°; hydrogen bond O7-H···N5 1.87 Å	0.010
3	C2-C3-C4-N5 119°; C3-C4-N5-H14 -65°; C1-C2-C6-O7 -68°; C2-C6-O7-H18 -57°	0.130
4	C2-C3-C4-N5 110°; C3-C4-N5-H14 62°; C1-C2-C6-O7 -66°; C2-C6-O7-H18 -59°	0.132
5	C2-C3-C4-N5 91°; C3-C4-N5-H14 61°; C1-C2-C6-O7 105°; C2-C6-O7-H18 -177°	0.164

**C/C(=C\CN)CO**

conformer	shape	ΔE (eV)
1	C2-C3-C4-N5 -121°; C3-C4-N5-H14 66°; C1-C2-C6-O7 63°; C2-C6-O7-H18 62°	0.000
2	C2-C3-C4-N5 115°; C3-C4-N5-H14 -54°; C1-C2-C6-O7 -63°; C2-C6-O7-H18 -59°	0.006
3	C2-C3-C4-N5 120°; C3-C4-N5-H14 176°; C1-C2-C6-O7 62°; C2-C6-O7-H18 61°	0.006
4	C2-C3-C4-N5 125°; C3-C4-N5-H14 178°; C1-C2-C6-O7 174°; C2-C6-O7-H18 -60°	0.036
5	C2-C3-C4-N5 121°; C3-C4-N5-H14 176°; C1-C2-C6-O7 56°; C2-C6-O7-H18 -173°	0.051

**OC[C@H]1CC[C@@H](F)CC1**

conformer	shape	ΔE (eV)
1	H10-O1-C2-C3 -178°; O1-C2-C3-C4 62°; C2 on C3 equatorial; F7 on C6 axial	0.000
2	H10-O1-C2-C3 65°; O1-C2-C3-C4 60°; C2 on C3 equatorial; F7 on C6 axial	0.011
3	H10-O1-C2-C3 -66°; O1-C2-C3-C4 -60°; C2 on C3 equatorial; F7 on C6 axial	0.028
4	H10-O1-C2-C3 -178°; O1-C2-C3-C4 -62°; C2 on C3 equatorial; F7 on C6 axial	0.034
5	H10-O1-C2-C3 -180°; O1-C2-C3-C4 65°	0.268